Conformers, calculated (isolated molecules, atoms numbered as in the SMILES, hydrogens last, machine-learned potential, ±0.1 kcal/mol):

**C#CC[C@](O)(OC)N(C)C**

conformer	shape	ΔE (kcal/mol)
1	C2-C3-C4-O5 48°; C3-C4-O5-H14 -46°; C3-C4-O6-C7 178°; C3-C4-N8-C9 -71°	0.00
2	C2-C3-C4-O5 172°; C3-C4-O5-H14 169°; C3-C4-O6-C7 52°; C3-C4-N8-C9 80°	1.49
3	C2-C3-C4-O5 65°; C3-C4-O5-H14 -68°; C3-C4-O6-C7 -57°; C3-C4-N8-C9 -52°	1.51
4	C2-C3-C4-O5 -167°; C3-C4-O5-H14 -143°; C3-C4-O6-C7 -67°; C3-C4-N8-C9 -177°	2.23
5	C2-C3-C4-O5 -56°; C3-C4-O5-H14 164°; C3-C4-O6-C7 171°; C3-C4-N8-C9 63°	2.24

**C#CC[C@](O)(OC)[N+](=O)[O-]**

conformer	shape	ΔE (kcal/mol)
1	C2-C3-C4-O5 -60°; C3-C4-O5-H14 109°; C3-C4-O6-C7 179°; C3-C4-N8-O9 -119°; hydrogen bond O5-H···O9 1.89 Å	0.00
2	C2-C3-C4-O5 59°; C3-C4-O5-H14 128°; C3-C4-O6-C7 176°; C3-C4-N8-O9 53°; hydrogen bond O5-H···O10 1.88 Å	1.87
3	C2-C3-C4-O5 -176°; C3-C4-O5-H14 83°; C3-C4-O6-C7 174°; C3-C4-N8-O9 -84°; hydrogen bond O5-H···O9 2.01 Å	2.13
4	C2-C3-C4-O5 71°; C3-C4-O5-H14 174°; C3-C4-O6-C7 -47°; C3-C4-N8-O9 -155°	2.70
5	C2-C3-C4-O5 -57°; C3-C4-O5-H14 163°; C3-C4-O6-C7 -49°; C3-C4-N8-O9 35°	3.24

**C#CCC[C@](O)(CC#C)OC**

conformer	shape	ΔE (kcal/mol)
1	C2-C3-C4-C5 63°; C3-C4-C5-O6 -72°; C4-C5-O6-H17 44°; C4-C5-C7-C8 54°; C4-C5-O10-C11 -179°	0.00
2	C2-C3-C4-C5 175°; C3-C4-C5-O6 -176°; C4-C5-O6-H17 -170°; C4-C5-C7-C8 167°; C4-C5-O10-C11 -60°	0.05
3	C2-C3-C4-C5 -172°; C3-C4-C5-O6 61°; C4-C5-O6-H17 58°; C4-C5-C7-C8 -59°; C4-C5-O10-C11 174°	0.79
4	C2-C3-C4-C5 81°; C3-C4-C5-O6 53°; C4-C5-O6-H17 60°; C4-C5-C7-C8 -64°; C4-C5-O10-C11 174°	1.42
5	C2-C3-C4-C5 179°; C3-C4-C5-O6 -60°; C4-C5-O6-H17 -154°; C4-C5-C7-C8 157°; C4-C5-O10-C11 -177°	1.57